**Conformers (computed, gas phase, atoms numbered as in the SMILES, hydrogens last, ±0.4 kJ/mol)**

CN(c1cccc2ccccc12)[C@@]12CCO[C@@H]1SC[C@@H]2S(N)(=O)=O

conformer: shape | relative energy (kJ/mol)
1: C1-N2-C3-C4 50°; C1-N2-C13-C14 -169°; C19-C20-S21-N22 166°; C20-S21-N22-H43 50° | 0.0
2: C1-N2-C3-C4 59°; C1-N2-C13-C14 -177°; C19-C20-S21-N22 51°; C20-S21-N22-H43 -114° | 3.9
3: C1-N2-C3-C4 -93°; C1-N2-C13-C14 176°; C19-C20-S21-N22 51°; C20-S21-N22-H43 -114° | 9.6
4: C1-N2-C3-C4 -120°; C1-N2-C13-C14 -169°; C19-C20-S21-N22 158°; C20-S21-N22-H43 91° | 12.4
5: C1-N2-C3-C4 45°; C1-N2-C13-C14 64°; C19-C20-S21-N22 -50°; C20-S21-N22-H43 -48°; hydrogen bond N22-H···O16 1.94 Å | 15.1

CN(c1cccc2ccccc12)[C@@H]1CCN1

1: C1-N2-C3-C4 -104°; C1-N2-C13-C14 44° | 0.0
2: C1-N2-C3-C4 102°; C1-N2-C13-C14 171° | 7.9
3: C1-N2-C3-C4 108°; C1-N2-C13-C14 55° | 8.0
4: C1-N2-C3-C4 -105°; C1-N2-C13-C14 42° | 11.2
5: C1-N2-C3-C4 103°; C1-N2-C13-C14 174° | 11.5

CN(c1cccc2ccccc12)[C@@H]1CCNCNC1

1: C1-N2-C3-C4 22°; C1-N2-C13-C14 74° | 0.0
2: C1-N2-C3-C4 21°; C1-N2-C13-C14 69° | 0.6
3: C1-N2-C3-C4 97°; C1-N2-C13-C14 175° | 6.1
4: C1-N2-C3-C4 99°; C1-N2-C13-C14 173° | 8.5
5: C1-N2-C3-C4 110°; C1-N2-C13-C14 83° | 8.9

CN(c1cccc2cncnc12)[C@@H]1C[C@H]2C[C@H]2N1

1: C1-N2-C3-C4 -20°; C1-N2-C13-C14 45° | 0.0
2: C1-N2-C3-C4 12°; C1-N2-C13-C14 77° | 3.2
3: C1-N2-C3-C4 -64°; C1-N2-C13-C14 74°; hydrogen bond N18-H···N11 2.29 Å | 10.0
4: C1-N2-C3-C4 135°; C1-N2-C13-C14 58° | 10.5
5: C1-N2-C3-C4 135°; C1-N2-C13-C14 51° | 16.4

CN(c1cccc2nccnc12)C1CC[C@@H]2CCC[C@H]2CC1

1: C1-N2-C3-C4 13°; C1-N2-C13-C14 69° | 0.0
2: C1-N2-C3-C4 -147°; C1-N2-C13-C14 -54° | 10.5
3: C1-N2-C3-C4 147°; C1-N2-C13-C14 -55° | 15.1
4: C1-N2-C3-C4 108°; C1-N2-C13-C14 180° | 15.3

CN(c1cccc2nccnc12)[C@H]1CC[C@H]2CCC[C@H]2CC1

1: C1-N2-C3-C4 12°; C1-N2-C13-C14 -53° | 0.0
2: C1-N2-C3-C4 -14°; C1-N2-C13-C14 -79° | 7.1
3: C1-N2-C3-C4 110°; C1-N2-C13-C14 178° | 16.1
4: C1-N2-C3-C4 144°; C1-N2-C13-C14 -60° | 16.3
5: C1-N2-C3-C4 134°; C1-N2-C13-C14 81° | 18.1